Reaction enthalpies from bond strengths (computed, gas phase, 298.15 K, bond dissociation enthalpies in kJ/mol, ±2 kJ/mol):

CC(=O)OCCCC1CC1 + BrBr -> CC(=O)OCBr + BrCCC1CC1
Broken: C-C in CC(=O)OCCCC1CC1 375.3, Br-Br in BrBr 192.5
Formed: C-Br in CC(=O)OCBr 276.8, C-Br in BrCCC1CC1 299.1
ΔH = 567.8 - 575.9 = -8.1 kJ/mol

CC(=O)OC(O)C(=O)OCCO + C -> CC(=O)OC(O)C(=O)OCC(C)O + [H][H]
Broken: C-H in CC(=O)OC(O)C(=O)OCCO 405.7, C-H in C 438.0
Formed: C-C in CC(=O)OC(O)C(=O)OCC(C)O 360.4, H-H in [H][H] 435.4
ΔH = 843.7 - 795.8 = 47.9 kJ/mol